Computed vibrations (isolated molecules, harmonic)

**C#C[C@@H]1CCC[C@@H](C(=O)N=[N+]=[N-])C1, C9H11N3O**

Frequencies (harmonic, cm-1): 35, 56, 87, 114, 121, 182, 206, 247, 288, 293, 360, 388, 447, 484, 514, 556, 585, 643, 649, 653, 694, 781, 798, 836, 875, 899, 917, 935, 982, 1014, 1057, 1075, 1106, 1121, 1160, 1166, 1210, 1222, 1259, 1297, 1306, 1332, 1345, 1360, 1374, 1382, 1398, 1417, 1486, 1490, 1495, 1508, 1767, 2166, 2209, 3020, 3032, 3040, 3042, 3049, 3059, 3088, 3094, 3098, 3107, 3461
Zero-point energy: 5.234 eV
Entropy at 298.15 K (vibrations below 60 cm^-1 counted as 60): 458.6 J/(mol K)
Rotational constants (GHz): 1.711, 0.422, 0.404

**C#C[C@@H]1CCC[C@H](C(=O)N=[N+]=[N-])C1, C9H11N3O**

Frequencies (harmonic, cm-1): 32, 61, 91, 112, 122, 161, 206, 243, 287, 297, 349, 398, 456, 489, 507, 512, 524, 586, 648, 652, 712, 782, 804, 858, 884, 908, 922, 954, 962, 1051, 1062, 1089, 1105, 1120, 1140, 1180, 1217, 1235, 1270, 1290, 1307, 1330, 1345, 1346, 1369, 1384, 1398, 1414, 1490, 1492, 1497, 1510, 1769, 2172, 2211, 3014, 3022, 3028, 3038, 3042, 3049, 3085, 3094, 3098, 3105, 3463
Zero-point energy: 5.229 eV
Entropy at 298.15 K (vibrations below 60 cm^-1 counted as 60): 461.3 J/(mol K)
Rotational constants (GHz): 1.434, 0.436, 0.354